Reaction energies (computed, gas phase, 298.15 K, machine-learned potential, ±0.7 kcal/mol):

reaction: type | reaction enthalpy (kcal/mol) | Gibbs energy of reaction (kcal/mol)
- CC(=O)OCOC(=O)CC1CCC1 + water (O) = CC(=O)OCO + carboxymethylcyclobutane (O=C(O)CC1CCC1): hydrolysis of the C(=O)-O bond | -2.3 | -3.8
- CC(=O)OCOC(=O)CCN + methane (C) = CC(=O)OCOC(C)=O + ethylamine (CCN): exchange of groups with methane | 3.3 | 0.3
- CC(=O)OCOC(=O)CCO + methane (C) = ethane (CC) + O=COCOC(=O)CCO: exchange of groups with methane | 10.5 | 10.2
- CC(=O)OCOC(=O)CCl + chlorine (ClCl) = O=C(CCl)OCOC(=O)CCl + hydrogen chloride (Cl): chlorination of a saturated carbon | -21.4 | -20.5
- CC(=O)OCOC(=O)CF + methane (C) = ethane (CC) + O=COCOC(=O)CF: exchange of groups with methane | 10.6 | 10.3
- CC(=O)OCOC(=O)CO + water (O) = CC(=O)OCO + O=C(O)CO: hydrolysis of the C(=O)-O bond | -1.7 | -2.7
- CC(=O)OCOC(=O)CON=O + water (O) = CC(=O)OCO + O=NOCC(=O)O: hydrolysis of the C(=O)-O bond | -1.5 | -2.9
- CC(=O)OCOC(=O)CO[N+](=O)[O-] + water (O) = CC(=O)OCO + O=C(O)CO[N+](=O)[O-]: hydrolysis of the C(=O)-O bond | -1.2 | -3.2